# Reaction enthalpies from bond strengths, computed (gas phase, 298.15 K, bond dissociation enthalpies in kJ/mol, ±2 kJ/mol)

COC(CCCl)Cc1ccccc1 + ClCl → COC(Cl)CCCl + ClCc1ccccc1; broken C-C in COC(CCCl)Cc1ccccc1 311.6, Cl-Cl in ClCl 242.0; formed C-Cl in COC(Cl)CCCl 354.5, C-Cl in ClCc1ccccc1 299.6; ΔH 553.6 - 654.1 = -100.5 kJ/mol

COC(CN)CCO + S → OCS + COC(C)CN; broken C-C in COC(CN)CCO 368.1, S-H in S 380.5; formed C-S in OCS 304.6, C-H in COC(C)CN 425.8; ΔH 748.6 - 730.4 = 18.2 kJ/mol

COC(CO)CCCN + [H][H] → N + CCCC(CO)OC; broken N-C in COC(CO)CCCN 358.8, H-H in [H][H] 435.4; formed N-H in N 448.6, C-H in CCCC(CO)OC 423.3; ΔH 794.2 - 871.9 = -77.7 kJ/mol